**Conformers (calculated, isolated molecules, atoms numbered as in the SMILES, hydrogens last, machine-learned potential, ±0.1 kcal/mol)**

CCc1nn[nH]c1C[C@]12OC[C@H](CC)[C@H]1C[C@@H]2N(C)C:

conformer	shape	relative energy (kcal/mol)
1	C1-C2-C3-N4 79°; N6-C7-C8-C9 70°; C7-C8-C9-O10 170°; C11-C12-C13-C14 180°; C16-C17-N18-C19 179°; hydrogen bond N6-H···N18 2.02 Å	0.00
2	C1-C2-C3-N4 -89°; N6-C7-C8-C9 -62°; C7-C8-C9-O10 64°; C11-C12-C13-C14 174°; C16-C17-N18-C19 178°	0.65
3	C1-C2-C3-N4 -80°; N6-C7-C8-C9 46°; C7-C8-C9-O10 -56°; C11-C12-C13-C14 63°; C16-C17-N18-C19 52°; hydrogen bond N6-H···O10 2.19 Å	1.25
4	C1-C2-C3-N4 -91°; N6-C7-C8-C9 -65°; C7-C8-C9-O10 60°; C11-C12-C13-C14 62°; C16-C17-N18-C19 58°	1.38
5	C1-C2-C3-N4 69°; N6-C7-C8-C9 52°; C7-C8-C9-O10 -57°; C11-C12-C13-C14 63°; C16-C17-N18-C19 172°; hydrogen bond N6-H···O10 2.23 Å	1.89

CCc1nnc(C(F)(F)F)nc1C(=O)Nc1nnoc1C(F)F:

conformer	shape	relative energy (kcal/mol)
1	C1-C2-C3-N4 -93°; N5-C6-C7-F8 -20°; N11-C12-C13-O14 170°; C12-C13-N15-C16 178°; C13-N15-C16-N17 -145°	0.00
2	C1-C2-C3-N4 -96°; N5-C6-C7-F8 -124°; N11-C12-C13-O14 178°; C12-C13-N15-C16 -175°; C13-N15-C16-N17 164°	0.38
3	C1-C2-C3-N4 3°; N5-C6-C7-F8 177°; N11-C12-C13-O14 174°; C12-C13-N15-C16 177°; C13-N15-C16-N17 -145°	0.78
4	C1-C2-C3-N4 -94°; N5-C6-C7-F8 -1°; N11-C12-C13-O14 171°; C12-C13-N15-C16 175°; C13-N15-C16-N17 -135°	1.81
5	C1-C2-C3-N4 101°; N5-C6-C7-F8 -168°; N11-C12-C13-O14 172°; C12-C13-N15-C16 176°; C13-N15-C16-N17 -135°	1.88

CCc1nnc(CO)o1:

conformer	shape	relative energy (kcal/mol)
1	C1-C2-C3-N4 2°; N5-C6-C7-O8 2°; C6-C7-O8-H17 -1°; hydrogen bond O8-H···N5 2.17 Å	0.00
2	C1-C2-C3-N4 -119°; N5-C6-C7-O8 2°; C6-C7-O8-H17 -2°; hydrogen bond O8-H···N5 2.17 Å	0.14
3	C1-C2-C3-N4 -120°; N5-C6-C7-O8 101°; C6-C7-O8-H17 -64°	0.65
4	C1-C2-C3-N4 -112°; N5-C6-C7-O8 121°; C6-C7-O8-H17 65°	1.26
5	C1-C2-C3-N4 114°; N5-C6-C7-O8 -121°; C6-C7-O8-H17 -177°	2.04

17
CCc1nnc(CO)o1 conformer 1, 0.00 kcal/mol
C 1.9336 1.1998 -2.0179
C 1.1963 -0.0731 -1.6319
C 0.3434 0.1211 -0.4348
N 0.1389 1.1918 0.2486
N -0.7473 0.8310 1.2784
C -0.9880 -0.4194 1.1145
C -1.8653 -1.2642 1.9665
O -2.4490 -0.5001 2.9903
O -0.3429 -0.9546 0.0550
H 2.5493 1.0205 -2.8962
H 1.2328 2.0007 -2.2397
H 2.5733 1.5367 -1.2058
H 0.5621 -0.4196 -2.4496
H 1.8971 -0.8823 -1.4211
H -2.6417 -1.7154 1.3447
H -1.2702 -2.0752 2.3930
H -2.1226 0.4022 2.9061

17
CCc1nnc(CO)o1 conformer 2, 0.14 kcal/mol
C -1.5067 0.5139 2.2471
C -1.8925 0.6524 0.7763
C -0.7214 0.5491 -0.1243
N -0.2535 1.4259 -0.9423
N 0.8758 0.8381 -1.5367
C 0.9789 -0.3321 -1.0186
C 2.0250 -1.3420 -1.3290
O 2.9442 -0.8342 -2.2618
O 0.0124 -0.6043 -0.1142
H -2.3905 0.5977 2.8757
H -1.0433 -0.4518 2.4382
H -0.8051 1.2939 2.5371
H -2.6137 -0.1190 0.5038
H -2.3508 1.6189 0.5808
H 2.5401 -1.6166 -0.4058
H 1.5455 -2.2422 -1.7210
H 2.6556 0.0522 -2.5054

17
CCc1nnc(CO)o1 conformer 3, 0.65 kcal/mol
C -1.0572 1.8791 -1.5476
C -1.6474 1.3626 -0.2377
C -0.9799 0.1257 0.2295
N -1.4934 -1.0398 0.4316
N -0.4402 -1.8595 0.8599
C 0.6094 -1.1132 0.8736
C 2.0027 -1.5168 1.1978
O 2.7879 -1.6921 0.0324
O 0.3545 0.1619 0.4870
H -1.5573 2.7964 -1.8498
H 0.0048 2.0890 -1.4381
H -1.1802 1.1445 -2.3411
H -1.5564 2.1221 0.5399
H -2.7030 1.1259 -0.3476
H 2.4874 -0.7354 1.7767
H 1.9523 -2.4253 1.7971
H 2.4161 -2.4251 -0.4636

17
CCc1nnc(CO)o1 conformer 4, 1.26 kcal/mol
C 0.7562 2.4095 -0.7219
C 1.3311 1.5570 0.4075
C 0.4232 0.4532 0.7950
N -0.2361 0.3009 1.8907
N -0.9730 -0.8853 1.7447
C -0.6849 -1.3395 0.5774
C -1.1737 -2.5742 -0.0907
O -1.8356 -2.2987 -1.3093
O 0.1959 -0.5524 -0.0963
H 1.4423 3.2165 -0.9695
H -0.1951 2.8467 -0.4255
H 0.5950 1.8132 -1.6177
H 1.4940 2.1556 1.3008
H 2.2902 1.1334 0.1083
H -0.3378 -3.2616 -0.2414
H -1.8942 -3.0430 0.5719
H -1.1973 -1.9314 -1.9240

CCc1nnc(/N=C/c2c(Br)cc3c(c2C(C)=O)OC[C@H]3F)s1:

conformer	shape	relative energy (kcal/mol)
1	C1-C2-C3-N4 107°; N5-C6-N7-C8 22°; N7-C8-C9-C10 153°; C14-C15-C16-C17 -74°	0.00
2	C1-C2-C3-N4 -104°; N5-C6-N7-C8 31°; N7-C8-C9-C10 162°; C14-C15-C16-C17 -79°	0.05
3	C1-C2-C3-N4 -108°; N5-C6-N7-C8 -24°; N7-C8-C9-C10 -150°; C14-C15-C16-C17 71°	0.32
4	C1-C2-C3-N4 -104°; N5-C6-N7-C8 20°; N7-C8-C9-C10 -152°; C14-C15-C16-C17 73°	0.64
5	C1-C2-C3-N4 -110°; N5-C6-N7-C8 -32°; N7-C8-C9-C10 -56°; C14-C15-C16-C17 -22°	2.16

CCc1nnc(/N=C\c2c(Br)cc3c(c2C(C)=O)OC[C@H]3F)s1:

conformer	shape	relative energy (kcal/mol)
1	C1-C2-C3-N4 -109°; N5-C6-N7-C8 -50°; N7-C8-C9-C10 -92°; C14-C15-C16-C17 30°	0.00
2	C1-C2-C3-N4 -124°; N5-C6-N7-C8 -55°; N7-C8-C9-C10 -91°; C14-C15-C16-C17 31°	0.03
3	C1-C2-C3-N4 100°; N5-C6-N7-C8 52°; N7-C8-C9-C10 94°; C14-C15-C16-C17 -33°	0.26
4	C1-C2-C3-N4 -1°; N5-C6-N7-C8 55°; N7-C8-C9-C10 92°; C14-C15-C16-C17 -32°	0.45
5	C1-C2-C3-N4 -105°; N5-C6-N7-C8 43°; N7-C8-C9-C10 -117°; C14-C15-C16-C17 39°	1.16

CCc1nnc(OCCN)c(F)n1:

conformer	shape	relative energy (kcal/mol)
1	C1-C2-C3-N4 -111°; N5-C6-O7-C8 -1°; C6-O7-C8-C9 -178°; O7-C8-C9-N10 65°; C8-C9-N10-H23 -65°	0.00
2	C1-C2-C3-N4 112°; N5-C6-O7-C8 0°; C6-O7-C8-C9 177°; O7-C8-C9-N10 -63°; C8-C9-N10-H23 57°	0.25
3	C1-C2-C3-N4 111°; N5-C6-O7-C8 -2°; C6-O7-C8-C9 -83°; O7-C8-C9-N10 -63°; C8-C9-N10-H23 61°	0.86
4	C1-C2-C3-N4 110°; N5-C6-O7-C8 -2°; C6-O7-C8-C9 -82°; O7-C8-C9-N10 -59°; C8-C9-N10-H23 57°	0.98
5	C1-C2-C3-N4 -112°; N5-C6-O7-C8 -1°; C6-O7-C8-C9 -82°; O7-C8-C9-N10 -59°; C8-C9-N10-H23 57°	0.98